# Computed effects of one substituent (gas phase, 298.15 K, ±0.5 kcal/mol)

## Bond dissociation enthalpy

| substituent | molecule | product | bond dissociation enthalpy (kcal/mol) |
| --- | --- | --- | --- |
| acetyl | CC(=O)C(O)(C#N)C[N+](=O)[O-] | CC(=O)[C](O)C[N+](=O)[O-] + [C]#N | 96.9 |
| methylsulfonyl | CS(=O)(=O)C(O)(C#N)C[N+](=O)[O-] | CS(=O)(=O)[C](O)C[N+](=O)[O-] + [C]#N | 101.0 |
| methylthio | CSC(O)(C#N)C[N+](=O)[O-] | CS[C](O)C[N+](=O)[O-] + [C]#N | 103.9 |
| amino | N#CC(N)(O)C[N+](=O)[O-] | [C]#N + N[C](O)C[N+](=O)[O-] | 106.2 |
| H | N#CC(O)C[N+](=O)[O-] | [C]#N + O=[N+]([O-])C[CH]O | 108.5 |

| substituent | molecule | product | bond dissociation enthalpy (kcal/mol) |
| --- | --- | --- | --- |
| formyl | NC(C(=O)OCC=O)[N+](=O)[O-] | NC(C([O])=O)[N+](=O)[O-] + [CH2]C=O | 83.6 |
| methylthio | CSCOC(=O)C(N)[N+](=O)[O-] | [CH2]SC + NC(C([O])=O)[N+](=O)[O-] | 85.2 |
| carboxy | NC(C(=O)OCC(=O)O)[N+](=O)[O-] | NC(C([O])=O)[N+](=O)[O-] + [CH2]C(=O)O | 85.4 |
| methylsulfonyl | CS(=O)(=O)COC(=O)C(N)[N+](=O)[O-] | [CH2]S(C)(=O)=O + NC(C([O])=O)[N+](=O)[O-] | 89.8 |
| aminomethyl | NCCOC(=O)C(N)[N+](=O)[O-] | [CH2]CN + NC(C([O])=O)[N+](=O)[O-] | 94.7 |

## Proton affinity

| substituent | molecule | product | proton affinity (kcal/mol) |
| --- | --- | --- | --- |
| trifluoromethyl | NCc1cccc(S(=O)(=O)NCC(F)(F)F)c1 | NCc1cccc(S(=O)(=[OH+])NCC(F)(F)F)c1 | 197.2 |
| mercapto | NCc1cccc(S(=O)(=O)NCS)c1 | NCc1cccc(S(=O)(=[OH+])NCS)c1 | 199.2 |
| H | CNS(=O)(=O)c1cccc(CN)c1 | CNS(=O)(=[OH+])c1cccc(CN)c1 | 201.8 |
| methyl | CCNS(=O)(=O)c1cccc(CN)c1 | CCNS(=O)(=[OH+])c1cccc(CN)c1 | 203.4 |
| carboxy | NCc1cccc(S(=O)(=O)NCC(=O)O)c1 | NCc1cccc(S(=O)(=[OH+])NCC(=O)O)c1 | 205.4 |